Calculated enthalpies of isomers (gas phase, 298.15 K)

C7H11FO (±0.8 kJ/mol):

{"isomer": "CC(=O)CC/C=C\\CF", "enthalpy_above_the_lowest_of_these_kj_per_mol": 2.3}
{"isomer": "CC(=O)CC/C=C/CF", "enthalpy_above_the_lowest_of_these_kj_per_mol": 0.0}

C10H15N3O (±3 kJ/mol):

{"isomer": "CC(=O)N(c1cccnn1)C(C)(C)C", "enthalpy_above_the_lowest_of_these_kj_per_mol": 165.9}
{"isomer": "C=Cn1nc(C(C)=O)nc1C(C)(C)C", "enthalpy_above_the_lowest_of_these_kj_per_mol": 156.8}
{"isomer": "CC(=O)Nc1cc(N)cc(N(C)C)c1", "enthalpy_above_the_lowest_of_these_kj_per_mol": 67.2}
{"isomer": "CC(=O)NCc1[nH]nc2c1CCCC2", "enthalpy_above_the_lowest_of_these_kj_per_mol": 53.9}
{"isomer": "NC[C@@H](N)C(=O)NCc1ccccc1", "enthalpy_above_the_lowest_of_these_kj_per_mol": 50.4}
{"isomer": "CC(C)NC(=O)Nc1ccc(N)cc1", "enthalpy_above_the_lowest_of_these_kj_per_mol": 0.0}

C13H23N3O5S (±1.3 kJ/mol):

{"isomer": "NS(=O)(=O)[C@@H]1C[C@@H]2CCCC[C@@]3(NO)CC[C@H]([N+](=O)[O-])C[C@@]213", "enthalpy_above_the_lowest_of_these_kj_per_mol": 89.8}
{"isomer": "NS(=O)(=O)[C@@H]1C[C@@H]2CCCC[C@]3(NO)CC[C@@H]([N+](=O)[O-])C[C@@]213", "enthalpy_above_the_lowest_of_these_kj_per_mol": 27.4}
{"isomer": "NS(=O)(=O)[C@@H]1C[C@@H]2CCCC[C@@]3(NO)CC[C@H]([N+](=O)[O-])C[C@]213", "enthalpy_above_the_lowest_of_these_kj_per_mol": 15.7}
{"isomer": "NS(=O)(=O)[C@@H]1C[C@@H]2CCCC[C@@]3(NO)CC[C@@H]([N+](=O)[O-])C[C@]213", "enthalpy_above_the_lowest_of_these_kj_per_mol": 0.0}

C5H12OS (±1.4 kJ/mol):

{"isomer": "CCSCCOC", "enthalpy_above_the_lowest_of_these_kj_per_mol": 76.5}
{"isomer": "COCCCSC", "enthalpy_above_the_lowest_of_these_kj_per_mol": 75.2}
{"isomer": "CCCSCOC", "enthalpy_above_the_lowest_of_these_kj_per_mol": 71.6}
{"isomer": "COCCCCS", "enthalpy_above_the_lowest_of_these_kj_per_mol": 69.5}
{"isomer": "COCC[C@@H](C)S", "enthalpy_above_the_lowest_of_these_kj_per_mol": 61.4}
{"isomer": "COCC(C)(C)S", "enthalpy_above_the_lowest_of_these_kj_per_mol": 48.5}
{"isomer": "C[C@@H](CO)CCS", "enthalpy_above_the_lowest_of_these_kj_per_mol": 26.8}
{"isomer": "CS[C@@H](C)CCO", "enthalpy_above_the_lowest_of_these_kj_per_mol": 26.4}
{"isomer": "CSC[C@@H](C)CO", "enthalpy_above_the_lowest_of_these_kj_per_mol": 26.0}
{"isomer": "CCC[C@@H](O)SC", "enthalpy_above_the_lowest_of_these_kj_per_mol": 17.6}
{"isomer": "CC(C)(S)CCO", "enthalpy_above_the_lowest_of_these_kj_per_mol": 12.5}
{"isomer": "CSCC(C)(C)O", "enthalpy_above_the_lowest_of_these_kj_per_mol": 0.0}

C11H10N2O2 (±3 kJ/mol):

{"isomer": "O=[N+]([O-])c1cccc2cc(C3CC3)[nH]c12", "enthalpy_above_the_lowest_of_these_kj_per_mol": 371.1}
{"isomer": "NCc1ccc2cccc([N+](=O)[O-])c2c1", "enthalpy_above_the_lowest_of_these_kj_per_mol": 319.0}
{"isomer": "NCc1cccc2ccc([N+](=O)[O-])cc12", "enthalpy_above_the_lowest_of_these_kj_per_mol": 306.7}
{"isomer": "COc1nccc(Oc2ccccc2)n1", "enthalpy_above_the_lowest_of_these_kj_per_mol": 111.0}
{"isomer": "OCc1ccnc(Oc2ccccc2)n1", "enthalpy_above_the_lowest_of_these_kj_per_mol": 109.8}
{"isomer": "CC(=O)Oc1cc(-c2ccccc2)n[nH]1", "enthalpy_above_the_lowest_of_these_kj_per_mol": 93.4}
{"isomer": "CC(=O)Nc1ccc(-c2ccncc2)o1", "enthalpy_above_the_lowest_of_these_kj_per_mol": 88.9}
{"isomer": "CC(=O)Nc1cc2cccc(C=O)c2[nH]1", "enthalpy_above_the_lowest_of_these_kj_per_mol": 0.0}

C6H7FN2O2S (±2 kJ/mol):

{"isomer": "CS(=O)(=O)Cc1cnncc1F", "enthalpy_above_the_lowest_of_these_kj_per_mol": 167.0}
{"isomer": "N[C@@H](F)S(=O)(=O)c1ccncc1", "enthalpy_above_the_lowest_of_these_kj_per_mol": 88.3}
{"isomer": "Nc1cc(F)ccc1S(N)(=O)=O", "enthalpy_above_the_lowest_of_these_kj_per_mol": 0.0}